Computed reaction thermochemistry (gas phase, 298.15 K, ±0.6 kcal/mol):

reaction	type	reaction enthalpy (kcal/mol)	ΔG (kcal/mol)
O=S(=O)(O)OCC(Cl)CCO -> O=S(=O)(O)OCC=CCO + Cl	reverse of the addition of hydrogen chloride to the C=C bond	14.5	4.2
O=S(=O)(O)OCC1CC=CCC1CO -> O=S(=O)(O)OCC=CCO + C=CC=C	reverse of the Diels-Alder reaction with 1,3-butadiene	41.3	26.3
O=S(=O)(O)OCCC(O)CO -> O=S(=O)(O)OCC=CCO + O	reverse of the addition of water to the C=C bond	12.5	1.7
O=S(=O)(O)OCC=CC(O)Cl + Cl -> O=S(=O)(O)OCC=CCO + ClCl	reverse of the chlorination of a saturated carbon	28.2	29.5
O=[N+]([O-])CC1CC=CCC1CBr -> O=[N+]([O-])CC=CCBr + C=CC=C	reverse of the Diels-Alder reaction with 1,3-butadiene	42.3	26.3
O=[N+]([O-])CC=CCCl + Br -> O=[N+]([O-])CC=CCBr + Cl	reverse of the exchange of bromine for chlorine	-2.7	-2.6
O=[N+]([O-])CCC(O)CBr -> O=[N+]([O-])CC=CCBr + O	reverse of the addition of water to the C=C bond	13.9	2.0
O=[N+]([O-])CCC(Br)CBr -> O=[N+]([O-])CC=CCBr + Br	reverse of the addition of hydrogen bromide to the C=C bond	17.4	6.3
CC=CCC1CC1 + C[N+](=O)[O-] -> O=[N+]([O-])CC=CCC1CC1 + C	reverse of the exchange of groups with methane	-3.7	-0.7
O=[N+]([O-])CCC(Cl)CC1CC1 -> O=[N+]([O-])CC=CCC1CC1 + Cl	reverse of the addition of hydrogen chloride to the C=C bond	16.5	5.3
O=[N+]([O-])CC=CCC1(Cl)CC1 + Cl -> O=[N+]([O-])CC=CCC1CC1 + ClCl	reverse of the chlorination of a saturated carbon	29.9	29.0
O=[N+]([O-])CC1CC=CCC1CC1CC1 -> O=[N+]([O-])CC=CCC1CC1 + C=CC=C	reverse of the Diels-Alder reaction with 1,3-butadiene	39.4	24.1
CC=CCCO + C[N+](=O)[O-] -> O=[N+]([O-])CC=CCCO + C	reverse of the exchange of groups with methane	-3.5	0.3
CCC=CC[N+](=O)[O-] + CO -> O=[N+]([O-])CC=CCCO + C	reverse of the exchange of groups with methane	-6.8	-3.6
O=[N+]([O-])CC(Cl)CCCO -> O=[N+]([O-])CC=CCCO + Cl	reverse of the addition of hydrogen chloride to the C=C bond	13.3	3.6
O=[N+]([O-])CC(Br)CCCO -> O=[N+]([O-])CC=CCCO + Br	reverse of the addition of hydrogen bromide to the C=C bond	15.6	5.3
O=[N+]([O-])CC(Br)C(Br)CCc1ccccc1 -> O=[N+]([O-])CC=CCCc1ccccc1 + BrBr	reverse of the addition of bromine to the C=C bond	26.5	14.0
O=[N+]([O-])CC=CCCc1ccccc1[N+](=O)[O-] + O -> O=[N+]([O-])CC=CCCc1ccccc1 + O[N+](=O)[O-]	reverse of the nitration of the aromatic ring with nitric acid	29.2	27.1
O=[N+]([O-])CCC(Br)CCc1ccccc1 -> O=[N+]([O-])CC=CCCc1ccccc1 + Br	reverse of the addition of hydrogen bromide to the C=C bond	17.6	6.5
O=[N+]([O-])CC(O)CCCc1ccccc1 -> O=[N+]([O-])CC=CCCc1ccccc1 + O	reverse of the addition of water to the C=C bond	11.1	-0.4
CC=CC[N+](=O)[O-] + CCl -> O=[N+]([O-])CC=CCCl + C	reverse of the exchange of groups with methane	-2.2	-0.9
O=[N+]([O-])CC(O)CCCl -> O=[N+]([O-])CC=CCCl + O	reverse of the addition of water to the C=C bond	14.1	2.1
O=[N+]([O-])CC=CC(Cl)Cl + Cl -> O=[N+]([O-])CC=CCCl + ClCl	reverse of the chlorination of a saturated carbon	25.9	25.1
O=[N+]([O-])CCC(O)CCl -> O=[N+]([O-])CC=CCCl + O	reverse of the addition of water to the C=C bond	14.3	2.4